Computed electron affinities of radicals (gas phase, 298.15 K, ±2 kJ/mol):

radical	anion	electron affinity (kJ/mol)
[C]#Cc1c(C)nnc([N+](=O)[O-])c1F	[C-]#Cc1c(C)nnc([N+](=O)[O-])c1F	427.3
COC[O]	COC[O-]	213.1